## Effects of one substituent (computed, isolated molecules, 298.15 K, ±2 kJ/mol)

### Bond dissociation enthalpy

substituent	molecule	product	bond dissociation enthalpy (kJ/mol)
4-nitrophenyl	NC(Cc1ccccc1)c1ccc([N+](=O)[O-])cc1	[NH2] + O=[N+]([O-])c1ccc([CH]Cc2ccccc2)cc1	316.5
4-cyanophenyl	N#Cc1ccc(C(N)Cc2ccccc2)cc1	N#Cc1ccc([CH]Cc2ccccc2)cc1 + [NH2]	316.6
cyano	N#CC(N)Cc1ccccc1	N#C[CH]Cc1ccccc1 + [NH2]	332.2
H	NCCc1ccccc1	[NH2] + [CH2]Cc1ccccc1	363.1
allyl	C=CCC(N)Cc1ccccc1	C=CC[CH]Cc1ccccc1 + [NH2]	368.6
fluoromethyl	NC(CF)Cc1ccccc1	[NH2] + FC[CH]Cc1ccccc1	369.5
hydroxy	NC(O)Cc1ccccc1	[NH2] + O[CH]Cc1ccccc1	373.7
hydroxymethyl	NC(CO)Cc1ccccc1	[NH2] + OC[CH]Cc1ccccc1	373.8

substituent	molecule	product	bond dissociation enthalpy (kJ/mol)
isopropyl	CC(C)c1ccc(C(N)=O)nc1	CC(C)c1[c]cc(C(N)=O)nc1 + [H]	466.9
hydroxymethyl	NC(=O)c1ccc(CO)cn1	NC(=O)c1c[c]c(CO)cn1 + [H]	470.8
hydroxy	NC(=O)c1ccc(O)cn1	NC(=O)c1c[c]c(O)cn1 + [H]	472.8
formyl	NC(=O)c1ccc(C=O)cn1	NC(=O)c1c[c]c(C=O)cn1 + [H]	473.4
methoxycarbonyl	COC(=O)c1ccc(C(N)=O)nc1	COC(=O)c1[c]cc(C(N)=O)nc1 + [H]	474.9
trifluoromethyl	NC(=O)c1ccc(C(F)(F)F)cn1	NC(=O)c1c[c]c(C(F)(F)F)cn1 + [H]	476.7
cyano	N#Cc1ccc(C(N)=O)nc1	N#Cc1[c]cc(C(N)=O)nc1 + [H]	477.8
acetoxy	CC(=O)Oc1ccc(C(N)=O)nc1	CC(=O)Oc1[c]cc(C(N)=O)nc1 + [H]	478.4

### Loss of hydrogen from the alcohol

substituent	molecule	product	reaction enthalpy (kJ/mol)
tert-butyl	CC(C)(C)CC(O)CCl	CC(C)(C)CC(=O)CCl + [H][H]	72.4
ethyl	CCCC(O)CCl	CCCC(=O)CCl + [H][H]	74.8
aminomethyl	NCCC(O)CCl	NCCC(=O)CCl + [H][H]	79.6
amino	NCC(O)CCl	NCC(=O)CCl + [H][H]	82.4
methoxycarbonyl	COC(=O)CC(O)CCl	COC(=O)CC(=O)CCl + [H][H]	84.7
trifluoromethyl	OC(CCl)CC(F)(F)F	O=C(CCl)CC(F)(F)F + [H][H]	86.1
methoxy	COCC(O)CCl	COCC(=O)CCl + [H][H]	86.8
cyano	N#CCC(O)CCl	N#CCC(=O)CCl + [H][H]	87.8